## Conformers of NNCS(=O)(=O)c1cn[nH]n1 (computed, gas phase, atoms numbered as in the SMILES, hydrogens last, from a machine-learned potential, ±0.004 eV)

conformer: shape, relative energy (eV)
- 1: H12-N1-N2-C3 82°; N1-N2-C3-S4 -76°; N2-C3-S4-O5 71°; C3-S4-C7-C8 -118°, 0.000
- 2: H12-N1-N2-C3 35°; N1-N2-C3-S4 -70°; N2-C3-S4-O5 -66°; C3-S4-C7-C8 116°; hydrogen bond N1-H···O6 2.24 Å, 0.002
- 3: H12-N1-N2-C3 83°; N1-N2-C3-S4 65°; N2-C3-S4-O5 -177°; C3-S4-C7-C8 169°; hydrogen bond N1-H···O6 2.17 Å, 0.002
- 4: H12-N1-N2-C3 -81°; N1-N2-C3-S4 -74°; N2-C3-S4-O5 -35°; C3-S4-C7-C8 -123°, 0.046
- 5: H12-N1-N2-C3 89°; N1-N2-C3-S4 173°; N2-C3-S4-O5 180°; C3-S4-C7-C8 114°, 0.057